Calculated forces (eV/Å, ±0.009) and positions (Å), distorted molecules. Atoms in the order of the SMILES, hydrogens last

**O[C@@H](CS)[C@@H](O)Cc1ccccc1**

Energy above the relaxed shape: 0.25 eV

atom,Fx (eV/Å),Fy (eV/Å),Fz (eV/Å),x (Å),y (Å),z (Å)
O1,-0.01,-0.02,0.00,2.10,-2.02,-1.21
C2,0.00,0.06,-0.13,2.17,-0.62,-1.07
C3,0.04,-0.01,0.00,2.62,0.00,-2.39
S4,-0.01,0.00,-0.01,3.04,1.76,-2.27
C5,-0.02,-0.84,0.35,0.83,-0.07,-0.61
O6,0.00,0.05,-0.12,-0.12,-0.56,-1.56
C7,-0.30,6.01,0.04,0.49,-0.61,0.81
C8,0.43,-0.89,-0.11,-0.90,-0.08,1.20
C9,0.26,-0.05,-0.07,-1.12,1.22,1.65
C10,-0.01,0.00,-0.02,-2.41,1.65,1.96
C11,0.00,0.00,0.00,-3.49,0.79,1.82
C12,-0.03,-0.02,-0.01,-3.28,-0.51,1.38
C13,-0.13,0.07,0.03,-1.99,-0.94,1.07
H14,0.01,0.01,0.00,1.26,-2.20,-1.66
H15,0.00,0.01,0.01,2.92,-0.42,-0.31
H16,0.00,0.00,-0.01,3.48,-0.55,-2.77
H17,-0.01,0.00,-0.01,1.82,-0.06,-3.12
H18,0.00,0.00,0.01,4.17,1.61,-1.57
H19,-0.07,-0.07,0.26,0.86,1.02,-0.64
H20,0.00,0.01,0.00,-1.00,-0.37,-1.22
H21,0.24,-3.54,0.14,0.57,-1.61,0.86
H22,-0.39,-0.74,-0.38,1.23,-0.10,1.49
H23,-0.01,0.00,0.01,-0.29,1.90,1.77
H24,0.02,-0.03,-0.01,-2.57,2.66,2.32
H25,0.00,0.00,0.00,-4.49,1.12,2.07
H26,-0.01,0.01,0.00,-4.11,-1.19,1.27
H27,-0.02,0.00,0.01,-1.82,-1.95,0.74

**O=C[C@@H]1C[C@H]1/C=C/C(F)(F)F**

Energy above the relaxed shape: 0.29 eV

atom,Fx (eV/Å),Fy (eV/Å),Fz (eV/Å),x (Å),y (Å),z (Å)
O1,-1.26,-2.14,0.31,-1.40,2.20,-2.40
C2,2.45,2.60,1.30,-1.93,1.12,-2.06
C3,-1.77,-1.21,-0.38,-1.62,0.54,-0.71
C4,-0.13,-1.05,0.81,-1.33,1.50,0.42
C5,0.04,-0.46,0.55,-0.22,0.70,-0.20
C6,1.32,0.11,0.37,0.37,-0.44,0.53
C7,-1.06,-0.29,0.71,1.68,-0.76,0.39
C8,-0.38,-0.63,-0.97,2.29,-1.89,1.18
F9,0.75,0.61,0.04,1.38,-2.52,1.96
F10,-0.08,0.61,0.38,2.76,-2.87,0.35
F11,-0.57,-0.20,0.08,3.34,-1.49,1.91
H12,-0.83,-0.54,-0.91,-2.56,0.56,-2.70
H13,0.70,1.29,-0.37,-2.15,-0.42,-0.45
H14,0.29,0.42,-1.02,-1.67,1.19,1.44
H15,-0.03,0.43,0.03,-1.37,2.53,0.15
H16,0.42,0.35,-0.36,0.42,1.23,-0.86
H17,0.39,0.17,-0.65,-0.25,-0.94,1.29
H18,-0.26,-0.07,0.08,2.38,-0.25,-0.28